Acidities of OOC1CCCC1, calculated (isolated molecules, 298.15 K, machine-learned potential, ±1.8 kJ/mol):

ion formed	atom	deprotonation enthalpy (kJ/mol)
[O-]OC1CCCC1	O	1544